# Reaction enthalpies from bond strengths (computed, isolated molecules, 298.15 K, bond dissociation enthalpies in kJ/mol, machine-learned potential, ±2 kJ/mol)

O=CCCCCCC1CC1 + BrBr -> O=CCCCCCBr + BrC1CC1
Broken: C-C in O=CCCCCCC1CC1 411.5, Br-Br in BrBr 192.5
Formed: C-Br in O=CCCCCCBr 299.2, C-Br in BrC1CC1 324.3
ΔH = 604.0 - 623.5 = -19.5 kJ/mol